Geometry and vibrations (computed, isolated molecules, Å, at the energy minimum)

CN(C)[C@H]1C[C@@H](SCC(=O)c2ncccn2)N(C(F)(F)F)C1, C13H17F3N4OS:

Vibrational wavenumbers, cm⁻¹: 23, 31, 47, 57, 65, 67, 78, 116, 131, 145, 163, 177, 196, 217, 241, 247, 263, 284, 314, 346, 365, 378, 403, 419, 420, 442, 474, 497, 503, 535, 556, 562, 602, 635, 645, 655, 679, 755, 766, 785, 816, 838, 849, 876, 900, 923, 933, 979, 1002, 1009, 1011, 1048, 1069, 1074, 1084, 1096, 1098, 1117, 1123, 1125, 1127, 1152, 1189, 1192, 1204, 1216, 1226, 1248, 1266, 1274, 1288, 1300, 1324, 1325, 1345, 1347, 1355, 1371, 1379, 1429, 1448, 1452, 1456, 1472, 1478, 1490, 1495, 1505, 1511, 1523, 1531, 1610, 1617, 1757, 2946, 2958, 3033, 3036, 3073, 3075, 3079, 3082, 3086, 3121, 3136, 3138, 3142, 3148, 3180, 3185, 3221
Zero-point energy: 800 kJ/mol
Entropy at 298.15 K (vibrations below 60 cm^-1 counted as 60): 626.6 J/(mol K)
Rotational constants (GHz): 0.409, 0.213, 0.194

39
CN(C)[C@H]1C[C@@H](SCC(=O)c2ncccn2)N(C(F)(F)F)C1
C -2.679 1.325 -3.346
N -1.393 1.272 -2.675
C -0.496 0.375 -3.386
C -1.538 0.983 -1.261
C -1.796 -0.467 -0.824
C -1.516 -0.424 0.673
S -1.109 -2.008 1.451
C 0.232 -2.614 0.399
C 1.317 -1.594 0.140
O 1.540 -1.188 -0.978
C 2.138 -1.124 1.315
N 2.772 0.039 1.168
C 3.477 0.448 2.220
C 3.565 -0.296 3.390
C 2.884 -1.502 3.415
N 2.157 -1.926 2.379
N -0.447 0.589 0.814
C -0.531 1.381 1.959
F 0.540 2.166 2.078
F -1.606 2.215 1.973
F -0.633 0.637 3.058
C -0.301 1.352 -0.445
H -3.188 0.350 -3.373
H -3.328 2.042 -2.846
H -2.534 1.653 -4.374
H -0.293 0.794 -4.370
H 0.448 0.265 -2.858
H -0.924 -0.628 -3.529
H -2.366 1.598 -0.900
H -1.088 -1.128 -1.322
H -2.806 -0.821 -1.020
H -2.414 -0.113 1.214
H -0.136 -2.969 -0.560
H 0.647 -3.444 0.970
H 3.984 1.399 2.120
H 4.138 0.048 4.236
H 2.912 -2.149 4.282
H 0.620 1.044 -0.937
H -0.250 2.420 -0.250

CN(CCCO)c1nc(/C=C\Cl)c2c(c1C#N)C[C@](C)(S)CC2, C17H22ClN3OS:

Vibrational wavenumbers, cm⁻¹: 26, 31, 41, 57, 60, 65, 74, 100, 137, 145, 166, 175, 180, 196, 220, 229, 241, 244, 252, 270, 279, 286, 324, 333, 350, 369, 379, 400, 416, 423, 448, 475, 485, 518, 540, 575, 584, 605, 611, 624, 647, 668, 683, 737, 756, 762, 792, 794, 835, 858, 877, 882, 912, 931, 947, 966, 972, 984, 1006, 1037, 1057, 1067, 1098, 1112, 1113, 1124, 1146, 1170, 1185, 1186, 1209, 1220, 1230, 1244, 1264, 1274, 1288, 1295, 1302, 1330, 1345, 1360, 1379, 1384, 1390, 1400, 1414, 1417, 1420, 1448, 1460, 1462, 1464, 1482, 1482, 1490, 1493, 1498, 1504, 1504, 1508, 1514, 1550, 1591, 1614, 1668, 2259, 2693, 2995, 3007, 3016, 3029, 3032, 3033, 3039, 3043, 3071, 3081, 3089, 3092, 3095, 3110, 3116, 3122, 3136, 3142, 3179, 3224, 3659
Zero-point energy: 965 kJ/mol
Entropy at 298.15 K (vibrations below 60 cm^-1 counted as 60): 672.1 J/(mol K)
Rotational constants (GHz): 0.327, 0.162, 0.125

45
CN(CCCO)c1nc(/C=C\Cl)c2c(c1C#N)C[C@](C)(S)CC2
C -1.308 -1.459 -3.116
N -0.237 -1.603 -2.149
C 0.653 -2.744 -2.349
C 0.040 -4.085 -1.956
C -0.330 -4.176 -0.485
O 0.791 -4.034 0.361
C -0.051 -0.745 -1.112
N 0.726 -1.180 -0.108
C 0.907 -0.428 0.976
C 1.803 -0.978 2.006
C 2.970 -1.596 1.811
Cl 3.731 -1.840 0.290
C 0.279 0.809 1.185
C -0.468 1.319 0.125
C -0.613 0.558 -1.046
C -1.236 1.187 -2.167
N -1.720 1.756 -3.055
C -1.104 2.683 0.200
C -0.506 3.581 1.277
C -1.371 4.821 1.457
S 1.137 4.212 0.761
C -0.422 2.793 2.579
C 0.488 1.579 2.466
H -1.032 -0.831 -3.964
H -1.561 -2.451 -3.485
H -2.196 -1.042 -2.649
H 0.918 -2.762 -3.409
H 1.564 -2.570 -1.784
H 0.767 -4.865 -2.187
H -0.850 -4.286 -2.559
H -1.091 -3.423 -0.248
H -0.762 -5.154 -0.277
H 1.029 -3.096 0.321
H 1.507 -0.857 3.040
H 3.552 -1.974 2.636
H -1.047 3.176 -0.770
H -2.169 2.550 0.419
H -2.353 4.528 1.833
H -1.503 5.346 0.512
H -0.921 5.506 2.175
H 1.660 3.041 0.377
H -0.078 3.442 3.385
H -1.439 2.469 2.828
H 0.316 0.926 3.323
H 1.530 1.900 2.530